# Conformers, calculated (isolated molecules, atoms numbered as in the SMILES, hydrogens last, machine-learned potential, ±0.4 kJ/mol)

## C=CC(=O)c1ccc(S(C)(=O)=O)c(/C=N/O)c1

conformer  shape                                                                                             energy above the lowest (kJ/mol)
1          C1-C2-C3-O4 -9°; C2-C3-C5-C6 162°; C7-C8-S9-C10 109°; C8-C13-C14-N15 157°; C14-N15-O16-H27 179°   0.00
2          C1-C2-C3-O4 10°; C2-C3-C5-C6 20°; C7-C8-S9-C10 110°; C8-C13-C14-N15 154°; C14-N15-O16-H27 180°    1.92
3          C1-C2-C3-O4 155°; C2-C3-C5-C6 145°; C7-C8-S9-C10 109°; C8-C13-C14-N15 157°; C14-N15-O16-H27 179°  2.12
4          C1-C2-C3-O4 -156°; C2-C3-C5-C6 39°; C7-C8-S9-C10 110°; C8-C13-C14-N15 155°; C14-N15-O16-H27 180°  3.59

## C=CC(=O)c1ccc(S(C)(=O)=O)c(/C=N\O)c1

conformer  shape                                                                                                energy above the lowest (kJ/mol)
1          C1-C2-C3-O4 -11°; C2-C3-C5-C6 164°; C7-C8-S9-C10 -111°; C8-C13-C14-N15 -131°; C14-N15-O16-H27 177°   0.00
2          C1-C2-C3-O4 -155°; C2-C3-C5-C6 -147°; C7-C8-S9-C10 108°; C8-C13-C14-N15 126°; C14-N15-O16-H27 -178°  0.79
3          C1-C2-C3-O4 -9°; C2-C3-C5-C6 -19°; C7-C8-S9-C10 -110°; C8-C13-C14-N15 -116°; C14-N15-O16-H27 -178°   1.56
4          C1-C2-C3-O4 153°; C2-C3-C5-C6 147°; C7-C8-S9-C10 110°; C8-C13-C14-N15 130°; C14-N15-O16-H27 -178°    2.45